**Enthalpies of isomers, calculated (isolated molecules, 298.15 K, ±0.4 kcal/mol)**

**C6H5N3**

isomer: ΔH relative to the lowest isomer listed (kcal/mol)
c1cnc2[nH]cnc2c1: 0.0
c1ncc2cc[nH]c2n1: 4.9
c1ncc2c[nH]cc2n1: 17.9
c1cc2cn[nH]c2cn1: 20.5
c1cnc2c[nH]nc2c1: 23.1
c1cc2n[nH]cc2cn1: 23.6
c1cc2c[nH]nc2cn1: 24.6
c1cc2cnncc2[nH]1: 30.7
c1nncc2c[nH]cc12: 38.2
Cc1cnnc(C#N)c1: 39.7
C#Cc1nccnc1N: 45.6

**C15H21F3N2O4**

O=C[C@@H]1[C@@H](CO[C@H]2CCC[C@H]2/C=N\O)N[C@@]2(OC(F)(F)F)CC[C@@H]12: 0.0
O=C[C@@H]1[C@@H](CO[C@@H]2CCC[C@H]2/C=N/O)N[C@@]2(OC(F)(F)F)CC[C@@H]12: 0.2
O=C[C@@H]1[C@@H](CO[C@@H]2CCC[C@H]2/C=N\O)N[C@]2(OC(F)(F)F)CC[C@@H]12: 24.1
O=C[C@@H]1[C@H](CO[C@H]2CCC[C@@H]2/C=N\O)N[C@@]2(OC(F)(F)F)CC[C@H]12: 26.0